# Conformers (computed, isolated molecules, atoms numbered as in the SMILES, hydrogens last, from a machine-learned potential, ±0.1 kcal/mol)

## CC(C)[C@H]1CCC[C@@H]([N+](=O)[O-])O1

{"conformer": "1", "shape": "C1-C2-C4-C5 179°; C7-C8-N9-O10 99°; C2 on C4 equatorial; N9 on C8 equatorial", "delta_e_kcal_per_mol": 0.00}
{"conformer": "2", "shape": "C1-C2-C4-C5 173°; C7-C8-N9-O10 -80°; C2 on C4 equatorial; N9 on C8 equatorial", "delta_e_kcal_per_mol": 0.12}
{"conformer": "3", "shape": "C1-C2-C4-C5 71°; C7-C8-N9-O10 112°", "delta_e_kcal_per_mol": 1.74}
{"conformer": "4", "shape": "C1-C2-C4-C5 -58°; C7-C8-N9-O10 113°", "delta_e_kcal_per_mol": 1.76}
{"conformer": "5", "shape": "C1-C2-C4-C5 60°; C7-C8-N9-O10 -69°", "delta_e_kcal_per_mol": 1.80}

## Cc1ccc(CC#Cc2ccco2)cc1

{"conformer": "1", "shape": "C4-C5-C6-C7 -17°", "delta_e_kcal_per_mol": 0.00}
{"conformer": "2", "shape": "C4-C5-C6-C7 -97°", "delta_e_kcal_per_mol": 0.36}
{"conformer": "3", "shape": "C4-C5-C6-C7 87°", "delta_e_kcal_per_mol": 0.37}
{"conformer": "4", "shape": "C4-C5-C6-C7 91°", "delta_e_kcal_per_mol": 0.42}

## COC(=O)[C@]1(/C=N/[C@@H]2CCCO2)CCC[C@@](O)(C(C)C)[C@H]1C

{"conformer": "1", "shape": "C1-O2-C3-O4 -3°; O2-C3-C5-C6 102°; C3-C5-C6-N7 -119°; C6-N7-C8-C9 121°; C15-C16-O17-H40 -161°; C3 on C5 axial; C6 on C5 equatorial; O17 on C16 axial; C18 on C16 equatorial; C22 on C21 axial; hydrogen bond O17-H···O4 2.25 Å", "delta_e_kcal_per_mol": 0.00}
{"conformer": "2", "shape": "C1-O2-C3-O4 -3°; O2-C3-C5-C6 104°; C3-C5-C6-N7 -119°; C6-N7-C8-C9 -122°; C15-C16-O17-H40 -164°; C3 on C5 axial; C6 on C5 equatorial; O17 on C16 axial; C18 on C16 equatorial; C22 on C21 axial", "delta_e_kcal_per_mol": 0.76}
{"conformer": "3", "shape": "C1-O2-C3-O4 -3°; O2-C3-C5-C6 103°; C3-C5-C6-N7 -120°; C6-N7-C8-C9 120°; C15-C16-O17-H40 -166°; C3 on C5 axial; C6 on C5 equatorial; O17 on C16 axial; C18 on C16 equatorial; C22 on C21 axial; hydrogen bond O17-H···O4 2.29 Å", "delta_e_kcal_per_mol": 2.53}
{"conformer": "4", "shape": "C1-O2-C3-O4 -5°; O2-C3-C5-C6 116°; C3-C5-C6-N7 -124°; C6-N7-C8-C9 -122°; C15-C16-O17-H40 49°; C3 on C5 axial; C6 on C5 equatorial; O17 on C16 axial; C18 on C16 equatorial; C22 on C21 axial", "delta_e_kcal_per_mol": 2.72}
{"conformer": "5", "shape": "C1-O2-C3-O4 7°; O2-C3-C5-C6 -64°; C3-C5-C6-N7 -111°; C6-N7-C8-C9 -120°; C15-C16-O17-H40 44°; C3 on C5 axial; C6 on C5 equatorial; O17 on C16 axial; C18 on C16 equatorial; C22 on C21 axial", "delta_e_kcal_per_mol": 4.05}

## NC[C@H]1CC(=O)N(N)C1

{"conformer": "1", "shape": "H10-N1-C2-C3 -72°; N1-C2-C3-C4 -179°; C5-N7-N8-H17 -9°", "delta_e_kcal_per_mol": 0.00}
{"conformer": "2", "shape": "H10-N1-C2-C3 -69°; N1-C2-C3-C4 -177°; C5-N7-N8-H17 -102°", "delta_e_kcal_per_mol": 0.11}

## O=[N+]([O-])C[C@H](F)c1ccncc1

{"conformer": "1", "shape": "O1-N2-C4-C5 -52°; N2-C4-C5-F6 -64°; C4-C5-C7-C8 -86°", "delta_e_kcal_per_mol": 0.00}
{"conformer": "2", "shape": "O1-N2-C4-C5 53°; N2-C4-C5-F6 -175°; C4-C5-C7-C8 -88°", "delta_e_kcal_per_mol": 0.61}
{"conformer": "3", "shape": "O1-N2-C4-C5 -76°; N2-C4-C5-F6 75°; C4-C5-C7-C8 -84°", "delta_e_kcal_per_mol": 2.05}

19
O=[N+]([O-])C[C@H](F)c1ccncc1 conformer 1, 0.00 kcal/mol
O -0.276 2.609 -2.638
N 0.349 2.779 -1.603
O 0.784 3.841 -1.198
C 0.619 1.563 -0.774
C -0.664 0.807 -0.512
F -1.483 1.625 0.245
C -0.373 -0.468 0.227
C -0.026 -1.620 -0.470
C 0.285 -2.767 0.249
N 0.267 -2.832 1.583
C -0.075 -1.721 2.238
C -0.399 -0.521 1.614
H 1.312 0.953 -1.349
H 1.076 1.903 0.149
H -1.176 0.608 -1.453
H -0.007 -1.635 -1.552
H 0.555 -3.677 -0.269
H -0.090 -1.792 3.317
H -0.679 0.345 2.196

19
O=[N+]([O-])C[C@H](F)c1ccncc1 conformer 2, 0.61 kcal/mol
O 1.266 -1.476 2.232
N 0.256 -1.806 1.625
O 0.121 -2.827 0.976
C -0.899 -0.867 1.696
C -0.463 0.536 1.289
F -1.577 1.334 1.494
C -0.026 0.610 -0.145
C 1.296 0.360 -0.493
C 1.646 0.386 -1.838
N 0.787 0.649 -2.824
C -0.478 0.895 -2.473
C -0.935 0.884 -1.161
H -1.667 -1.252 1.034
H -1.235 -0.865 2.730
H 0.328 0.883 1.952
H 2.042 0.148 0.261
H 2.668 0.192 -2.136
H -1.161 1.113 -3.283
H -1.969 1.103 -0.938

19
O=[N+]([O-])C[C@H](F)c1ccncc1 conformer 3, 2.05 kcal/mol
O -1.474 1.743 -1.963
N -1.738 0.738 -1.324
O -1.816 -0.394 -1.775
C -1.945 0.901 0.143
C -0.616 1.080 0.867
F -0.146 2.354 0.627
C 0.416 0.063 0.469
C 0.437 -1.189 1.072
C 1.376 -2.118 0.644
N 2.270 -1.878 -0.318
C 2.238 -0.671 -0.885
C 1.338 0.330 -0.534
H -2.443 -0.000 0.486
H -2.561 1.784 0.285
H -0.824 1.003 1.936
H -0.256 -1.443 1.863
H 1.416 -3.100 1.097
H 2.968 -0.492 -1.663
H 1.360 1.290 -1.027

## O=Cc1c(/C=N/O)ccc(/N=C/[C@H]2CNSC2)c1[N+](=O)[O-]

{"conformer": "1", "shape": "O1-C2-C3-C4 -25°; C3-C4-C5-N6 166°; C5-N6-O7-H24 178°; C9-C10-N11-C12 -52°; N11-C12-C13-C14 117°", "delta_e_kcal_per_mol": 0.00}
{"conformer": "2", "shape": "O1-C2-C3-C4 -16°; C3-C4-C5-N6 166°; C5-N6-O7-H24 178°; C9-C10-N11-C12 120°; N11-C12-C13-C14 -106°", "delta_e_kcal_per_mol": 1.17}
{"conformer": "3", "shape": "O1-C2-C3-C4 -22°; C3-C4-C5-N6 168°; C5-N6-O7-H24 178°; C9-C10-N11-C12 -105°; N11-C12-C13-C14 -119°", "delta_e_kcal_per_mol": 1.29}
{"conformer": "4", "shape": "O1-C2-C3-C4 146°; C3-C4-C5-N6 -24°; C5-N6-O7-H24 177°; C9-C10-N11-C12 -109°; N11-C12-C13-C14 -120°", "delta_e_kcal_per_mol": 1.93}
{"conformer": "5", "shape": "O1-C2-C3-C4 145°; C3-C4-C5-N6 -22°; C5-N6-O7-H24 177°; C9-C10-N11-C12 -110°; N11-C12-C13-C14 -2°", "delta_e_kcal_per_mol": 1.94}